Conformers (calculated, gas phase, atoms numbered as in the SMILES, hydrogens last, from a machine-learned potential, ±0.004 eV):

**C[S@](=O)[C@@H](C=O)Cc1ccc([N+](=O)[O-])cc1**

| conformer | shape | relative energy (eV) |
| --- | --- | --- |
| 1 | C1-S2-C4-C5 47°; S2-C4-C5-O6 -110°; S2-C4-C7-C8 61°; C4-C7-C8-C9 -97°; C10-C11-N12-O13 0° | 0.000 |
| 2 | C1-S2-C4-C5 56°; S2-C4-C5-O6 -102°; S2-C4-C7-C8 178°; C4-C7-C8-C9 -78°; C10-C11-N12-O13 179° | 0.035 |
| 3 | C1-S2-C4-C5 158°; S2-C4-C5-O6 117°; S2-C4-C7-C8 158°; C4-C7-C8-C9 -84°; C10-C11-N12-O13 1° | 0.070 |
| 4 | C1-S2-C4-C5 -70°; S2-C4-C5-O6 12°; S2-C4-C7-C8 154°; C4-C7-C8-C9 102°; C10-C11-N12-O13 179° | 0.074 |
| 5 | C1-S2-C4-C5 145°; S2-C4-C5-O6 125°; S2-C4-C7-C8 67°; C4-C7-C8-C9 72°; C10-C11-N12-O13 0° | 0.082 |

**C[S@](=O)C[C@H](C=O)B(O)O**

| conformer | shape | relative energy (eV) |
| --- | --- | --- |
| 1 | C1-S2-C4-C5 119°; S2-C4-C5-C6 64°; C4-C5-C6-O7 -173°; C4-C5-B8-O9 -31°; C5-B8-O9-H18 -177°; hydrogen bond O10-H···O7 1.97 Å | 0.000 |
| 2 | C1-S2-C4-C5 173°; S2-C4-C5-C6 -166°; C4-C5-C6-O7 -8°; C4-C5-B8-O9 -27°; C5-B8-O9-H18 -5° | 0.113 |
| 3 | C1-S2-C4-C5 170°; S2-C4-C5-C6 -167°; C4-C5-C6-O7 -10°; C4-C5-B8-O9 29°; C5-B8-O9-H18 179° | 0.164 |

**C[S@](=O)C[C@@H](C=O)B(O)O**

| conformer | shape | relative energy (eV) |
| --- | --- | --- |
| 1 | C1-S2-C4-C5 124°; S2-C4-C5-C6 -168°; C4-C5-C6-O7 -133°; C4-C5-B8-O9 -51°; C5-B8-O9-H18 -171° | 0.000 |
| 2 | C1-S2-C4-C5 164°; S2-C4-C5-C6 180°; C4-C5-C6-O7 -130°; C4-C5-B8-O9 -57°; C5-B8-O9-H18 178° | 0.126 |

**C[S@](=O)C[C@@H](C=O)C(N)=O**

| conformer | shape | relative energy (eV) |
| --- | --- | --- |
| 1 | C1-S2-C4-C5 172°; S2-C4-C5-C6 134°; C4-C5-C6-O7 -12°; C4-C5-C8-N9 59°; C5-C8-N9-H18 -178°; hydrogen bond N9-H···O3 1.88 Å | 0.000 |
| 2 | C1-S2-C4-C5 170°; S2-C4-C5-C6 -66°; C4-C5-C6-O7 154°; C4-C5-C8-N9 -157°; C5-C8-N9-H18 14°; hydrogen bond N9-H···O7 1.92 Å | 0.102 |

**C[S@](=O)C[C@@H](C=O)c1ccc(C#N)cc1**

| conformer | shape | relative energy (eV) |
| --- | --- | --- |
| 1 | C1-S2-C4-C5 90°; S2-C4-C5-C6 162°; C4-C5-C6-O7 2°; C4-C5-C8-C9 -69° | 0.000 |
| 2 | C1-S2-C4-C5 172°; S2-C4-C5-C6 75°; C4-C5-C6-O7 12°; C4-C5-C8-C9 -72° | 0.009 |
| 3 | C1-S2-C4-C5 167°; S2-C4-C5-C6 139°; C4-C5-C6-O7 -3°; C4-C5-C8-C9 -77° | 0.057 |

**C[S@](=O)C[C@@H](C=O)c1ccc(F)cc1**

| conformer | shape | relative energy (eV) |
| --- | --- | --- |
| 1 | C1-S2-C4-C5 89°; S2-C4-C5-C6 161°; C4-C5-C6-O7 4°; C4-C5-C8-C9 111° | 0.000 |
| 2 | C1-S2-C4-C5 172°; S2-C4-C5-C6 74°; C4-C5-C6-O7 12°; C4-C5-C8-C9 110° | 0.010 |
| 3 | C1-S2-C4-C5 84°; S2-C4-C5-C6 73°; C4-C5-C6-O7 40°; C4-C5-C8-C9 -65° | 0.059 |